## Acidities (calculated, isolated molecules, 298.15 K, ±2 kJ/mol)

### N#CC(=S)CCC(=O)O

ion formed: atom | deprotonation enthalpy (kJ/mol)
N#CC(=S)CCC(=O)[O-]: O | 1397

### N#CCC(=S)CC1CO1

N#C[CH-]C(=S)CC1CO1: C | 1345

### NC(=O)C(=S)CC(F)(F)F

[NH-]C(=O)C(=S)CC(F)(F)F: N | 1452

### NC(=O)C(=S)COC(F)(F)F

[NH-]C(=O)C(=S)COC(F)(F)F: N | 1447

### NC(=O)CC(=S)C(=O)O

NC(=O)[CH-]C(=S)C(=O)O: C | 1321
NC(=O)CC(=S)C(=O)[O-]: O | 1344